# Calculated proton affinities (gas phase, 298.15 K, ±0.5 kcal/mol)

## N#CCc1cc[nH]n1

| ion formed | atom | proton affinity (kcal/mol) |
| --- | --- | --- |
| N#CCc1cc[nH][nH+]1 | N | 209.7 |
| [NH+]#CCc1cc[nH]n1 | N | 194.6 |

## CC#Cc1ccncn1

| ion formed | atom | proton affinity (kcal/mol) |
| --- | --- | --- |
| CC#Cc1ccnc[nH+]1 | N | 219.2 |
| CC#Cc1cc[nH+]cn1 | N | 218.6 |

## CSC1(C)CCC1

| ion formed | atom | proton affinity (kcal/mol) |
| --- | --- | --- |
| C[SH+]C1(C)CCC1 | S | 206.6 |

## CN(C)C=CC=CN

| ion formed | atom | proton affinity (kcal/mol) |
| --- | --- | --- |
| C[NH+](C)C=CC=CN | N | 230.3 |
| CN(C)C=CC=C[NH3+] | N | 222.4 |

## NCC#CCC=O

| ion formed | atom | proton affinity (kcal/mol) |
| --- | --- | --- |
| [NH3+]CC#CCC=O | N | 220.0 |

## COC(=O)CC(=O)Cl

| ion formed | atom | proton affinity (kcal/mol) |
| --- | --- | --- |
| COC(=[OH+])CC(=O)Cl | O | 197.7 |